Computed electron affinities of radicals (gas phase, 298.15 K, from a machine-learned potential, ±0.5 kcal/mol):

radical          anion             electron affinity (kcal/mol)
COC(=O)[CH]CN=O  COC(=O)[CH-]CN=O  51.5